## Electron affinities of radicals (computed, gas phase, 298.15 K, ±2 kJ/mol)

{"radical": "O=C1CCCC[C]1Br", "anion": "O=C1CCCC[C-]1Br", "electron_affinity_kj_per_mol": 190}
{"radical": "O=C1[CH]CCCC1Br", "anion": "O=C1[CH-]CCCC1Br", "electron_affinity_kj_per_mol": 194}
{"radical": "CC(=O)OC1=CC[CH]S1(=O)=O", "anion": "CC(=O)OC1=CC[CH-]S1(=O)=O", "electron_affinity_kj_per_mol": 202}
{"radical": "[CH2]C(=O)OC1=CCCS1(=O)=O", "anion": "[CH2-]C(=O)OC1=CCCS1(=O)=O", "electron_affinity_kj_per_mol": 246}